Bond dissociation enthalpy by substituent (calculated, isolated molecules, 298.15 K, ±2 kJ/mol)

substituent: molecule; product; bond dissociation enthalpy (kJ/mol)
ethynyl: C#CCCCCC1CC1; C#C[CH2] + [CH2]CCC1CC1; 328.6
methylthio: CSCCCCC1CC1; [CH2]SC + [CH2]CCC1CC1; 340.5
cyano: N#CCCCCC1CC1; [CH2]C#N + [CH2]CCC1CC1; 349.5
acetamido: CC(=O)NCCCCC1CC1; [CH2]NC(C)=O + [CH2]CCC1CC1; 352.8
methoxycarbonyl: COC(=O)CCCCC1CC1; [CH2]C(=O)OC + [CH2]CCC1CC1; 359.2
tert-butyl: CC(C)(C)CCCCC1CC1; [CH2]C(C)(C)C + [CH2]CCC1CC1; 371.0
H: CCCCC1CC1; [CH3] + [CH2]CCC1CC1; 373.8
methylsulfonyl: CS(=O)(=O)CCCCC1CC1; [CH2]S(C)(=O)=O + [CH2]CCC1CC1; 388.4

hydroxy: Oc1cc2ccccc2[nH]1; Oc1cc2c[c]ccc2[nH]1 + [H]; 472.4
acetoxy: CC(=O)Oc1cc2ccccc2[nH]1; CC(=O)Oc1cc2c[c]ccc2[nH]1 + [H]; 472.6
H: c1ccc2[nH]ccc2c1; [c]1ccc2[nH]ccc2c1 + [H]; 472.8
hydroxymethyl: OCc1cc2ccccc2[nH]1; OCc1cc2c[c]ccc2[nH]1 + [H]; 473.0
fluoro: Fc1cc2ccccc2[nH]1; Fc1cc2c[c]ccc2[nH]1 + [H]; 473.0
ethynyl: C#Cc1cc2ccccc2[nH]1; C#Cc1cc2c[c]ccc2[nH]1 + [H]; 473.3
acetyl: CC(=O)c1cc2ccccc2[nH]1; CC(=O)c1cc2c[c]ccc2[nH]1 + [H]; 473.6
cyano: N#Cc1cc2ccccc2[nH]1; N#Cc1cc2c[c]ccc2[nH]1 + [H]; 474.3

methylthio: CSCP(C)(C)=O; CSC[P](C)=O + [CH3]; 357.7
isopropyl: CC(C)CP(C)(C)=O; CC(C)C[P](C)=O + [CH3]; 358.6
4-aminophenyl: CP(C)(=O)Cc1ccc(N)cc1; [CH3] + C[P](=O)Cc1ccc(N)cc1; 359.5
4-methoxyphenyl: COc1ccc(CP(C)(C)=O)cc1; COc1ccc(C[P](C)=O)cc1 + [CH3]; 359.9
vinyl: C=CCP(C)(C)=O; C=CC[P](C)=O + [CH3]; 360.7
methyl: CCP(C)(C)=O; CC[P](C)=O + [CH3]; 360.9
phenoxy: CP(C)(=O)COc1ccccc1; [CH3] + C[P](=O)COc1ccccc1; 366.7
fluoro: CP(C)(=O)CF; [CH3] + C[P](=O)CF; 367.5